Bond dissociation enthalpies (computed, gas phase, 298.15 K, ±0.5 kcal/mol)

**C=Cc1coc(F)n1**

bond,radicals formed,bond dissociation enthalpy (kcal/mol)
C-F,C=Cc1co[c]n1 + [F],131.4
C-C,[CH]=C + Fc1n[c]co1,125.3
C-H,C=Cc1[c]oc(F)n1 + [H],122.2
C-H,[CH]=Cc1coc(F)n1 + [H],113.0
C-H,C=[C]c1coc(F)n1 + [H],107.2

**N#CCC1C=C1C(F)F**

bond,radicals formed,bond dissociation enthalpy (kcal/mol)
C-C,[C]#N + [CH2]C1C=C1C(F)F,116.6
C-H,N#CCC1[C]=C1C(F)F + [H],110.9
C-F,N#CCC1C=C1[CH]F + [F],101.8
C-C,N#CCC1[C]=C1 + F[CH]F,101.1
C-H,N#CC[C]1C=C1C(F)F + [H],101.0
C-H,N#C[CH]C1C=C1C(F)F + [H],89.8
C-H,N#CCC1C=C1[C](F)F + [H],88.6
C-C,[CH2]C#N + FC(F)C1=C[CH]1,84.2

**CCCC=CO**

bond,radicals formed,bond dissociation enthalpy (kcal/mol)
C-H,CCC[C]=CO + [H],110.0
C-H,CCCC=[C]O + [H],109.5
C-O,[CH]=CCCC + [OH],109.1
C-C,[CH2]CC + [CH]=CO,101.7
C-H,[CH2]CCC=CO + [H],101.1
C-H,C[CH]CC=CO + [H],99.2
C-C,[CH3] + [CH2]CC=CO,89.2
C-H,CC[CH]C=CO + [H],85.7
O-H,CCCC=C[O] + [H],82.0
C-C,[CH2]C + [CH2]C=CO,72.5

**CC(=O)CC1C=CC1**

bond,radicals formed,bond dissociation enthalpy (kcal/mol)
C-H,CC(=O)CC1C=[C]C1 + [H],111.4
C-H,CC(=O)CC1[C]=CC1 + [H],111.3
C-H,[CH2]C(=O)CC1C=CC1 + [H],96.4
C-H,CC(=O)[CH]C1C=CC1 + [H],91.7
C-H,CC(=O)CC1[CH]C=C1 + [H],90.9
C-H,CC(=O)C[C]1C=CC1 + [H],89.6
C-C,[CH3] + O=[C]CC1C=CC1,84.3
C-C,C[C]=O + [CH2]C1C=CC1,83.2
C-C,[CH2]C(C)=O + [CH]1C=CC1,75.5

**N#CCC(N)CC#N**

bond,radicals formed,bond dissociation enthalpy (kcal/mol)
C-C,[C]#N + [CH2]C(N)CC#N,120.8
N-H,N#CCC([NH])CC#N + [H],102.4
C-H,N#C[CH]C(N)CC#N + [H],94.9
C-H,N#CC[C](N)CC#N + [H],92.3
C-N,N#CC[CH]CC#N + [NH2],89.6
C-C,[CH2]C#N + N#CC[CH]N,76.3

**CC#CCC(=S)OCS**

bond,radicals formed,bond dissociation enthalpy (kcal/mol)
C-C,[CH3] + [C]#CCC(=S)OCS,126.3
C-C,[C]#CC + [CH2]C(=S)OCS,111.2
C-H,CC#CCC(=S)O[CH]S + [H],96.7
C-O,CC#CC[C]=S + [O]CS,95.3
C-H,[CH2]C#CCC(=S)OCS + [H],91.2
S-H,CC#CCC(=S)OC[S] + [H],84.4
C-H,CC#C[CH]C(=S)OCS + [H],79.6
C-C,[CH2]C#CC + S=[C]OCS,76.4
C-S,[CH2]OC(=S)CC#CC + [SH],74.4
C-O,CC#CCC([O])=S + [CH2]S,55.8

**CC(C)C(C)(C)CN**

bond,radicals formed,bond dissociation enthalpy (kcal/mol)
C-H,[CH2]C(C)(CN)C(C)C + [H],101.0
C-H,[CH2]C(C)C(C)(C)CN + [H],101.0
N-H,CC(C)C(C)(C)C[NH] + [H],98.9
C-H,C[C](C)C(C)(C)CN + [H],95.9
C-H,CC(C)C(C)(C)[CH]N + [H],92.2
C-C,[CH3] + C[CH]C(C)(C)CN,85.9
C-C,C[C](CN)C(C)C + [CH3],85.8
C-N,[CH2]C(C)(C)C(C)C + [NH2],85.3
C-C,C[CH]C + C[C](C)CN,82.4
C-C,C[C](C)C(C)C + [CH2]N,77.9